# Computed tautomeric equilibria (gas phase, 298.15 K, machine-learned potential, ±1.7 kJ/mol)

| tautomer A | tautomer B | ΔH (A to B) (kJ/mol) | ΔG (A to B) (kJ/mol) |
| --- | --- | --- | --- |
| CC(=O)OC(O)=C1CC1 | CC(=O)OC(=O)C1CC1 | -126 | -124 |
| C=C(O)OC(O)=C1CC1 | CC(=O)OC(=O)C1CC1 | -236 | -237 |
| C=C(O)OC(=O)C1CC1 | CC(=O)OC(=O)C1CC1 | -73 | -76 |